**Calculated vibrations (gas phase, harmonic)**

O[C@H](COC(F)(F)F)[C@@H](O)Cc1ccccc1, C11H13F3O3

Harmonic vibrations (cm^-1): 16, 28, 41, 48, 67, 85, 107, 153, 175, 213, 255, 275, 338, 358, 371, 412, 415, 431, 441, 475, 480, 520, 559, 605, 627, 629, 636, 697, 716, 767, 830, 865, 876, 899, 932, 937, 991, 1008, 1013, 1019, 1050, 1066, 1073, 1100, 1116, 1126, 1168, 1174, 1194, 1199, 1200, 1234, 1240, 1268, 1279, 1300, 1306, 1318, 1334, 1361, 1369, 1386, 1397, 1436, 1484, 1488, 1491, 1515, 1533, 1631, 1654, 2998, 3021, 3052, 3075, 3117, 3156, 3170, 3172, 3188, 3197, 3209, 3801, 3830
Zero-point energy: 146.9 kcal/mol
Entropy at 298.15 K (vibrations below 60 cm^-1 counted as 60): 542.8 J/(mol K)
Rotational constants (GHz): 1.474, 0.151, 0.147

O[C@H](COC(F)(F)F)[C@@H](O)c1ccc(F)cc1, C10H10F4O3

Harmonic vibrations (cm^-1): 16, 32, 36, 60, 94, 97, 144, 175, 206, 254, 268, 316, 333, 387, 397, 422, 439, 442, 459, 461, 490, 536, 577, 606, 628, 642, 688, 706, 738, 797, 835, 846, 871, 883, 919, 961, 968, 987, 1034, 1083, 1105, 1128, 1132, 1136, 1176, 1203, 1220, 1233, 1256, 1267, 1276, 1279, 1308, 1321, 1330, 1355, 1389, 1400, 1440, 1449, 1460, 1518, 1556, 1645, 1662, 3011, 3031, 3080, 3148, 3174, 3210, 3217, 3224, 3801, 3826
Zero-point energy: 124.1 kcal/mol
Entropy at 298.15 K (vibrations below 60 cm^-1 counted as 60): 527.8 J/(mol K)
Rotational constants (GHz): 0.703, 0.233, 0.199

O[C@@H](COc1ccccc1)[C@@H](O)C(F)F, C10H12F2O3

Harmonic vibrations (cm^-1): 23, 39, 43, 87, 102, 140, 200, 204, 243, 251, 302, 372, 411, 415, 421, 430, 512, 515, 536, 546, 578, 622, 691, 698, 702, 764, 830, 841, 899, 914, 953, 978, 996, 999, 1016, 1046, 1075, 1100, 1105, 1122, 1142, 1158, 1172, 1176, 1195, 1238, 1278, 1284, 1302, 1319, 1334, 1359, 1368, 1398, 1414, 1437, 1447, 1470, 1492, 1515, 1536, 1640, 1653, 3031, 3036, 3099, 3108, 3123, 3186, 3192, 3204, 3213, 3221, 3782, 3790
Zero-point energy: 134.4 kcal/mol
Entropy at 298.15 K (vibrations below 60 cm^-1 counted as 60): 494.4 J/(mol K)
Rotational constants (GHz): 1.203, 0.293, 0.270

O[C@@H](COc1ccccc1)[C@@H](O)C1CCC1, C13H18O3

Harmonic vibrations (cm^-1): 23, 37, 60, 76, 84, 135, 138, 164, 191, 241, 270, 286, 336, 408, 414, 420, 426, 458, 514, 529, 587, 620, 622, 673, 702, 753, 764, 787, 800, 830, 866, 887, 898, 911, 938, 951, 967, 978, 994, 998, 1009, 1018, 1047, 1058, 1089, 1100, 1115, 1131, 1140, 1169, 1173, 1196, 1206, 1229, 1248, 1258, 1263, 1272, 1275, 1290, 1296, 1312, 1325, 1340, 1359, 1371, 1390, 1415, 1431, 1470, 1483, 1490, 1492, 1505, 1518, 1536, 1639, 1653, 2988, 3012, 3044, 3049, 3057, 3069, 3074, 3079, 3113, 3124, 3136, 3186, 3192, 3202, 3213, 3224, 3764, 3782
Zero-point energy: 183.5 kcal/mol
Entropy at 298.15 K (vibrations below 60 cm^-1 counted as 60): 518.5 J/(mol K)
Rotational constants (GHz): 1.468, 0.209, 0.203